## Tautomers (calculated, isolated molecules, 298.15 K, ±1.5 to 3 kJ/mol)

tautomer A,tautomer B,ΔH (A to B) (kJ/mol),ΔG (A to B) (kJ/mol),B at equilibrium (%)
CC(=O)c1nnccc1CSC1CCCNC1,C=C(O)c1nnccc1CSC1CCCNC1,44,48,<1
COC(=O)Cc1ccc([N+](=O)[O-])cc1,COC(O)=Cc1ccc([N+](=O)[O-])cc1,83,85,<1
c1ccc(Oc2cc(-c3ccccc3)[nH]n2)cc1,c1ccc(Oc2cc(-c3ccccc3)n[nH]2)cc1,3,3,23
NC(=O)CC(N)CF,NC(O)=CC(N)CF,76,79,<1
NC(=O)CC(N)CF,N=C(O)CC(N)CF,56,56,<1
O=Cc1ccc(C2CC2)s1,OC=c1ccc(=C2CC2)s1,123,120,<1
O=Cc1ccc(C2CC2)s1,O=CC1C=CC(=C2CC2)S1,121,117,<1
CSCC#CCC(=O)O,CSCC#CC=C(O)O,68,68,<1